Computed conformers (gas phase, atoms numbered as in the SMILES, hydrogens last, machine-learned potential, ±0.4 kJ/mol)

C=C(CC#N)CO/C=C/O

conformer,shape,energy above the lowest (kJ/mol)
1,C1-C2-C3-C4 -2°; C1-C2-C6-O7 -129°; C2-C6-O7-C8 -178°; C6-O7-C8-C9 -1°; C8-C9-O10-H19 1°,0.00
2,C1-C2-C3-C4 1°; C1-C2-C6-O7 142°; C2-C6-O7-C8 -74°; C6-O7-C8-C9 3°; C8-C9-O10-H19 3°,1.27
3,C1-C2-C3-C4 122°; C1-C2-C6-O7 128°; C2-C6-O7-C8 177°; C6-O7-C8-C9 2°; C8-C9-O10-H19 2°,1.71
4,C1-C2-C3-C4 1°; C1-C2-C6-O7 128°; C2-C6-O7-C8 179°; C6-O7-C8-C9 -1°; C8-C9-O10-H19 -145°,2.01
5,C1-C2-C3-C4 122°; C1-C2-C6-O7 128°; C2-C6-O7-C8 177°; C6-O7-C8-C9 3°; C8-C9-O10-H19 142°,3.15

C=C(CC#N)CO/C=C\O

conformer,shape,energy above the lowest (kJ/mol)
1,C1-C2-C3-C4 -1°; C1-C2-C6-O7 -130°; C2-C6-O7-C8 67°; C6-O7-C8-C9 167°; C8-C9-O10-H19 -2°,0.00
2,C1-C2-C3-C4 0°; C1-C2-C6-O7 126°; C2-C6-O7-C8 173°; C6-O7-C8-C9 141°; C8-C9-O10-H19 -1°,1.54
3,C1-C2-C3-C4 124°; C1-C2-C6-O7 127°; C2-C6-O7-C8 168°; C6-O7-C8-C9 138°; C8-C9-O10-H19 0°,2.03
4,C1-C2-C3-C4 -119°; C1-C2-C6-O7 119°; C2-C6-O7-C8 168°; C6-O7-C8-C9 -144°; C8-C9-O10-H19 0°; hydrogen bond O10-H···N5 2.21 Å,2.94
5,C1-C2-C3-C4 4°; C1-C2-C6-O7 4°; C2-C6-O7-C8 80°; C6-O7-C8-C9 160°; C8-C9-O10-H19 -1°,6.09

C#Cc1ncnc2c1N[C@@H](C(C)=O)[C@@H](C=C)C2

conformer,shape,energy above the lowest (kJ/mol)
1,N9-C10-C11-C12 -179°; C10-C14-C15-C16 -124°,0.00
2,N9-C10-C11-C12 178°; C10-C14-C15-C16 10°,3.09
3,N9-C10-C11-C12 12°; C10-C14-C15-C16 -111°,8.93
4,N9-C10-C11-C12 9°; C10-C14-C15-C16 120°,11.36

CC(C)(C)C[C@@H](C#N)Oc1ccccc1

conformer,shape,energy above the lowest (kJ/mol)
1,C1-C2-C5-C6 55°; C2-C5-C6-C7 157°; C5-C6-O9-C10 160°; C6-O9-C10-C11 12°,0.00
2,C1-C2-C5-C6 -59°; C2-C5-C6-C7 80°; C5-C6-O9-C10 167°; C6-O9-C10-C11 2°,3.06
3,C1-C2-C5-C6 -55°; C2-C5-C6-C7 167°; C5-C6-O9-C10 169°; C6-O9-C10-C11 108°,6.53
4,C1-C2-C5-C6 -73°; C2-C5-C6-C7 -71°; C5-C6-O9-C10 159°; C6-O9-C10-C11 -171°,7.77
5,C1-C2-C5-C6 69°; C2-C5-C6-C7 166°; C5-C6-O9-C10 -59°; C6-O9-C10-C11 -20°,8.62